Vibrations, calculated (gas phase, harmonic)

CS[C@@H]1CC[C@@H](C=O)C1=O, C7H10O2S:

Frequencies (harmonic, cm-1): 45, 85, 102, 113, 163, 170, 233, 250, 310, 320, 452, 563, 608, 675, 689, 739, 775, 785, 834, 895, 934, 973, 988, 992, 1027, 1068, 1095, 1144, 1177, 1204, 1230, 1238, 1290, 1311, 1351, 1352, 1362, 1410, 1472, 1488, 1492, 1502, 1763, 1789, 2971, 3050, 3056, 3071, 3084, 3102, 3117, 3139, 3143, 3154
Zero-point energy: 4.361 eV
Entropy at 298.15 K (vibrations below 60 cm^-1 counted as 60): 425.2 J/(mol K)
Rotational constants (GHz): 2.353, 0.787, 0.656

CS[C@@H]1CC[C@@H](Cc2ccccc2)C1=O, C13H16OS:

Frequencies (harmonic, cm-1): 37, 50, 71, 86, 94, 144, 157, 170, 197, 250, 265, 327, 365, 395, 417, 462, 498, 568, 612, 626, 629, 703, 718, 736, 742, 773, 780, 830, 852, 868, 903, 934, 940, 960, 984, 989, 994, 1008, 1018, 1024, 1050, 1074, 1081, 1107, 1143, 1169, 1176, 1192, 1202, 1218, 1225, 1238, 1274, 1287, 1307, 1337, 1343, 1352, 1362, 1368, 1378, 1471, 1488, 1489, 1492, 1493, 1504, 1533, 1630, 1653, 1776, 3047, 3048, 3056, 3064, 3074, 3098, 3098, 3107, 3119, 3141, 3152, 3169, 3179, 3188, 3196, 3207
Zero-point energy: 7.100 eV
Entropy at 298.15 K (vibrations below 60 cm^-1 counted as 60): 499.9 J/(mol K)
Rotational constants (GHz): 1.119, 0.330, 0.324

CS[C@@H]1CC[C@H](Cc2ccccc2)C1=O, C13H16OS:

Frequencies (harmonic, cm-1): 32, 55, 87, 90, 102, 147, 166, 185, 197, 237, 259, 323, 351, 408, 415, 467, 497, 543, 600, 623, 629, 664, 714, 728, 748, 773, 784, 821, 863, 882, 896, 934, 941, 979, 982, 990, 993, 1005, 1017, 1022, 1050, 1060, 1087, 1108, 1140, 1167, 1172, 1196, 1200, 1225, 1234, 1241, 1275, 1286, 1322, 1339, 1345, 1353, 1360, 1368, 1384, 1468, 1486, 1487, 1489, 1495, 1506, 1533, 1631, 1654, 1777, 3005, 3045, 3046, 3047, 3064, 3096, 3098, 3106, 3118, 3140, 3150, 3166, 3175, 3186, 3193, 3205
Zero-point energy: 7.094 eV
Entropy at 298.15 K (vibrations below 60 cm^-1 counted as 60): 495.9 J/(mol K)
Rotational constants (GHz): 0.781, 0.494, 0.424

CS[C@@H]1CC[C@H](F)C1=O, C6H9FOS:

Frequencies (harmonic, cm-1): 49, 78, 148, 175, 188, 245, 266, 323, 403, 486, 556, 607, 648, 727, 748, 833, 884, 932, 974, 982, 991, 1038, 1081, 1130, 1165, 1194, 1198, 1236, 1274, 1324, 1330, 1344, 1363, 1394, 1471, 1491, 1496, 1507, 1800, 3036, 3051, 3053, 3080, 3100, 3115, 3140, 3144, 3158
Zero-point energy: 3.903 eV
Entropy at 298.15 K (vibrations below 60 cm^-1 counted as 60): 399.8 J/(mol K)
Rotational constants (GHz): 2.027, 1.145, 0.926

CS[C@@H]1CC[C@H](N)C1=O, C6H11NOS:

Frequencies (harmonic, cm-1): 49, 84, 152, 174, 188, 242, 263, 270, 322, 386, 489, 564, 610, 654, 727, 747, 817, 872, 908, 940, 975, 981, 991, 1030, 1044, 1114, 1154, 1190, 1199, 1222, 1271, 1277, 1316, 1341, 1350, 1362, 1414, 1471, 1493, 1495, 1506, 1664, 1782, 3017, 3048, 3049, 3065, 3099, 3111, 3127, 3142, 3154, 3485, 3570
Zero-point energy: 4.585 eV
Entropy at 298.15 K (vibrations below 60 cm^-1 counted as 60): 406.4 J/(mol K)
Rotational constants (GHz): 1.989, 1.179, 0.958

CS[C@@H]1CC[C@H](O)C1=O, C6H10O2S:

Frequencies (harmonic, cm-1): 50, 79, 151, 177, 188, 242, 266, 323, 363, 395, 488, 571, 627, 642, 724, 748, 832, 884, 928, 978, 981, 990, 1034, 1078, 1126, 1136, 1194, 1205, 1232, 1268, 1287, 1320, 1339, 1360, 1385, 1421, 1470, 1493, 1497, 1509, 1787, 2943, 3050, 3055, 3076, 3092, 3117, 3137, 3142, 3160, 3770
Zero-point energy: 4.235 eV
Entropy at 298.15 K (vibrations below 60 cm^-1 counted as 60): 404.0 J/(mol K)
Rotational constants (GHz): 2.142, 1.136, 0.894